Calculated bond lengths and angles (isolated molecules, atoms numbered as in the SMILES, hydrogens last)

O=C(Oc1ccsc1)[C@@H]1CCCc2nc3cccnc3nc2CC1

| bond | length (Å) |
| --- | --- |
| O1=C2 | 1.202 |
| C2-O3 | 1.356 |
| O3-C4 | 1.381 |
| C4:C5 | 1.421 |
| C5:C6 | 1.362 |
| C6:S7 | 1.709 |
| S7:C8 | 1.713 |
| C2-C9 | 1.511 |
| C9-C10 | 1.542 |
| C10-C11 | 1.530 |
| C11-C12 | 1.545 |
| C12-C13 | 1.498 |
| C13:N14 | 1.311 |
| N14:C15 | 1.361 |
| C15:C16 | 1.409 |
| C16:C17 | 1.369 |
| C17:C18 | 1.414 |
| C18:N19 | 1.315 |
| N19:C20 | 1.356 |
| C20:N21 | 1.359 |
| N21:C22 | 1.312 |
| C22-C23 | 1.516 |
| C23-C24 | 1.531 |
| C8:C4 | 1.367 |
| C24-C9 | 1.525 |
| C22:C13 | 1.442 |
| C20:C15 | 1.408 |

| angle | value (degrees) |
| --- | --- |
| O1-C2-O3 | 124.3 |
| O1-C2-C9 | 125.7 |
| O3-C2-C9 | 109.9 |
| C2-O3-C4 | 121.7 |
| O3-C4-C5 | 116.5 |
| O3-C4-C8 | 129.6 |
| C5-C4-C8 | 113.9 |
| C4-C5-C6 | 111.6 |
| C5-C6-S7 | 111.8 |
| C6-S7-C8 | 92.7 |
| S7-C8-C4 | 110.1 |
| C2-C9-C10 | 107.5 |
| C2-C9-C24 | 109.1 |
| C10-C9-C24 | 115.2 |

C#CCC/C(=N\CP(C)C)OC

| bond | length (Å) |
| --- | --- |
| C1#C2 | 1.205 |
| C2-C3 | 1.460 |
| C3-C4 | 1.536 |
| C4-C5 | 1.501 |
| C5=N6 | 1.269 |
| N6-C7 | 1.447 |
| C7-P8 | 1.854 |
| P8-C9 | 1.834 |
| P8-C10 | 1.836 |
| C5-O11 | 1.351 |
| O11-C12 | 1.425 |

| angle | value (degrees) |
| --- | --- |
| C1-C2-C3 | 178.3 |
| C2-C3-C4 | 111.4 |
| C3-C4-C5 | 110.8 |
| C4-C5-N6 | 130.2 |
| C4-C5-O11 | 109.7 |
| N6-C5-O11 | 120.1 |
| C5-N6-C7 | 120.2 |
| N6-C7-P8 | 110.3 |
| C7-P8-C9 | 98.7 |
| C7-P8-C10 | 98.4 |
| C9-P8-C10 | 99.6 |
| C5-O11-C12 | 115.8 |

C[S@@](=O)C[C@H](F)C(N)=O

| bond | length (Å) |
| --- | --- |
| C1-S2 | 1.795 |
| S2=O3 | 1.482 |
| S2-C4 | 1.814 |
| C4-C5 | 1.508 |
| C5-F6 | 1.393 |
| C5-C7 | 1.523 |
| C7-N8 | 1.348 |
| C7=O9 | 1.215 |

| angle | value (degrees) |
| --- | --- |
| C1-S2-O3 | 107.0 |
| C1-S2-C4 | 95.3 |
| O3-S2-C4 | 105.5 |
| S2-C4-C5 | 109.1 |
| C4-C5-F6 | 109.6 |
| C4-C5-C7 | 110.8 |
| F6-C5-C7 | 110.4 |
| C5-C7-N8 | 115.1 |
| C5-C7-O9 | 120.1 |
| N8-C7-O9 | 124.8 |

c1nc2c(s1)CCCCCS2

| bond | length (Å) |
| --- | --- |
| C1:N2 | 1.299 |
| N2:C3 | 1.379 |
| C3:C4 | 1.371 |
| C4:S5 | 1.718 |
| C4-C6 | 1.496 |
| C6-C7 | 1.534 |
| C7-C8 | 1.530 |
| C8-C9 | 1.538 |
| C9-C10 | 1.522 |
| C10-S11 | 1.821 |
| S5:C1 | 1.722 |
| S11-C3 | 1.753 |

| angle | value (degrees) |
| --- | --- |
| N2-C1-S5 | 115.3 |
| C1-N2-C3 | 109.9 |
| N2-C3-C4 | 116.2 |
| N2-C3-S11 | 121.5 |
| C4-C3-S11 | 122.2 |
| C3-C4-S5 | 108.8 |
| C3-C4-C6 | 128.7 |
| S5-C4-C6 | 122.5 |
| C4-S5-C1 | 89.7 |
| C4-C6-C7 | 114.5 |
| C6-C7-C8 | 115.6 |
| C7-C8-C9 | 115.5 |
| C8-C9-C10 | 115.0 |
| C9-C10-S11 | 115.0 |

CCCCc1cccc(S)c1

| bond | length (Å) |
| --- | --- |
| C1-C2 | 1.522 |
| C2-C3 | 1.522 |
| C3-C4 | 1.531 |
| C4-C5 | 1.505 |
| C5:C6 | 1.393 |
| C6:C7 | 1.391 |
| C7:C8 | 1.388 |
| C8:C9 | 1.394 |
| C9-S10 | 1.764 |
| C9:C11 | 1.393 |
| C11:C5 | 1.394 |

| angle | value (degrees) |
| --- | --- |
| C1-C2-C3 | 112.1 |
| C2-C3-C4 | 113.5 |
| C3-C4-C5 | 112.8 |
| C4-C5-C6 | 121.4 |
| C4-C5-C11 | 119.8 |
| C6-C5-C11 | 118.8 |
| C5-C6-C7 | 120.4 |
| C6-C7-C8 | 120.6 |
| C7-C8-C9 | 119.4 |
| C8-C9-S10 | 122.6 |
| C8-C9-C11 | 119.8 |
| S10-C9-C11 | 117.6 |
| C9-C11-C5 | 121.0 |

Oc1cc(C2CCC2)[nH]n1

| bond | length (Å) |
| --- | --- |
| O1-C2 | 1.349 |
| C2:C3 | 1.406 |
| C3:C4 | 1.382 |
| C4-C5 | 1.482 |
| C5-C6 | 1.550 |
| C6-C7 | 1.543 |
| C7-C8 | 1.544 |
| C4:N9 | 1.351 |
| N9:N10 | 1.356 |
| N10:C2 | 1.321 |
| C8-C5 | 1.550 |

| angle | value (degrees) |
| --- | --- |
| O1-C2-C3 | 125.5 |
| O1-C2-N10 | 121.5 |
| C3-C2-N10 | 113.1 |
| C2-C3-C4 | 104.1 |
| C3-C4-C5 | 131.3 |
| C3-C4-N9 | 106.1 |
| C5-C4-N9 | 122.6 |
| C4-C5-C6 | 119.0 |
| C4-C5-C8 | 119.0 |
| C6-C5-C8 | 87.7 |
| C5-C6-C7 | 88.5 |
| C6-C7-C8 | 88.2 |
| C7-C8-C5 | 88.5 |
| C4-N9-N10 | 113.5 |